Proton affinities, calculated (isolated molecules, 298.15 K, ±0.5 kcal/mol):

C#CN1CCOCC1:

| ion formed | atom | proton affinity (kcal/mol) |
| --- | --- | --- |
| C#C[NH+]1CCOCC1 | N | 206.8 |
| C#CN1CC[OH+]CC1 | O | 190.0 |

C1CN(C2CC2)CC(C2CC2)O1:

| ion formed | atom | proton affinity (kcal/mol) |
| --- | --- | --- |
| C1C[NH+](C2CC2)CC(C2CC2)O1 | N | 227.9 |
| C1CN(C2CC2)CC(C2CC2)[OH+]1 | O | 203.2 |

C1CN(C2CC2)CCO1:

| ion formed | atom | proton affinity (kcal/mol) |
| --- | --- | --- |
| C1C[NH+](C2CC2)CCO1 | N | 225.5 |
| C1CN(C2CC2)CC[OH+]1 | O | 196.8 |

C1COC(C2CC2)CN1:

| ion formed | atom | proton affinity (kcal/mol) |
| --- | --- | --- |
| C1COC(C2CC2)C[NH2+]1 | N | 223.8 |
| C1C[OH+]C(C2CC2)CN1 | O | 201.9 |